**Calculated bond strengths (isolated molecules, 298.15 K, ±0.02 eV)**

**N#CCC(O)C(O)F**

{"bond": "C-C", "radicals_formed": "[CH2]C#N + O[CH]C(O)F", "bond_dissociation_enthalpy_ev": 3.483}
{"bond": "C-C", "radicals_formed": "N#CC[CH]O + O[CH]F", "bond_dissociation_enthalpy_ev": 3.912}
{"bond": "C-H", "radicals_formed": "N#C[CH]C(O)C(O)F + [H] (hydrogen atom)", "bond_dissociation_enthalpy_ev": 4.121}
{"bond": "C-H", "radicals_formed": "N#CC[C](O)C(O)F + [H] (hydrogen atom)", "bond_dissociation_enthalpy_ev": 4.152}
{"bond": "C-O", "radicals_formed": "N#CC[CH]C(O)F + [OH] (hydroxyl radical)", "bond_dissociation_enthalpy_ev": 4.304}
{"bond": "C-H", "radicals_formed": "N#CCC(O)[C](O)F + [H] (hydrogen atom)", "bond_dissociation_enthalpy_ev": 4.376}
{"bond": "O-H", "radicals_formed": "N#CCC(O)C([O])F + [H] (hydrogen atom)", "bond_dissociation_enthalpy_ev": 4.623}
{"bond": "C-O", "radicals_formed": "N#CCC(O)[CH]F + [OH] (hydroxyl radical)", "bond_dissociation_enthalpy_ev": 4.636}
{"bond": "O-H", "radicals_formed": "N#CCC([O])C(O)F + [H] (hydrogen atom)", "bond_dissociation_enthalpy_ev": 4.719}
{"bond": "C-F", "radicals_formed": "N#CCC(O)[CH]O + [F] (fluorine atom)", "bond_dissociation_enthalpy_ev": 5.114}
{"bond": "C-C", "radicals_formed": "[C]#N + [CH2]C(O)C(O)F", "bond_dissociation_enthalpy_ev": 5.218}

**N#CCCC(O)C(O)OC(F)(F)F**

{"bond": "C-C", "radicals_formed": "[CH2]C#N + [CH2]C(O)C(O)OC(F)(F)F", "bond_dissociation_enthalpy_ev": 3.661}
{"bond": "C-C", "radicals_formed": "N#CCC[CH]O + O[CH]OC(F)(F)F", "bond_dissociation_enthalpy_ev": 3.879}
{"bond": "C-C", "radicals_formed": "[CH2]CC#N + O[CH]C(O)OC(F)(F)F", "bond_dissociation_enthalpy_ev": 3.907}
{"bond": "C-H", "radicals_formed": "N#C[CH]CC(O)C(O)OC(F)(F)F + [H] (hydrogen atom)", "bond_dissociation_enthalpy_ev": 4.081}
{"bond": "C-H", "radicals_formed": "N#CCC[C](O)C(O)OC(F)(F)F + [H] (hydrogen atom)", "bond_dissociation_enthalpy_ev": 4.118}
{"bond": "C-O", "radicals_formed": "N#CCC[CH]C(O)OC(F)(F)F + [OH] (hydroxyl radical)", "bond_dissociation_enthalpy_ev": 4.299}
{"bond": "C-H", "radicals_formed": "N#CCCC(O)[C](O)OC(F)(F)F + [H] (hydrogen atom)", "bond_dissociation_enthalpy_ev": 4.377}
{"bond": "C-O", "radicals_formed": "N#CCCC(O)[CH]O + [O]C(F)(F)F", "bond_dissociation_enthalpy_ev": 4.378}
{"bond": "C-H", "radicals_formed": "N#CC[CH]C(O)C(O)OC(F)(F)F + [H] (hydrogen atom)", "bond_dissociation_enthalpy_ev": 4.420}
{"bond": "C-O", "radicals_formed": "N#CCCC(O)C([O])O + F[C](F)F", "bond_dissociation_enthalpy_ev": 4.459}
{"bond": "C-O", "radicals_formed": "N#CCCC(O)[CH]OC(F)(F)F + [OH] (hydroxyl radical)", "bond_dissociation_enthalpy_ev": 4.474}
{"bond": "O-H", "radicals_formed": "N#CCCC(O)C([O])OC(F)(F)F + [H] (hydrogen atom)", "bond_dissociation_enthalpy_ev": 4.683}
{"bond": "O-H", "radicals_formed": "N#CCCC([O])C(O)OC(F)(F)F + [H] (hydrogen atom)", "bond_dissociation_enthalpy_ev": 4.691}
{"bond": "C-C", "radicals_formed": "[C]#N + [CH2]CC(O)C(O)OC(F)(F)F", "bond_dissociation_enthalpy_ev": 5.259}
{"bond": "C-F", "radicals_formed": "N#CCCC(O)C(O)O[C](F)F + [F] (fluorine atom)", "bond_dissociation_enthalpy_ev": 5.588}